## Effects of one substituent (computed, isolated molecules, 298.15 K, ±2 kJ/mol)

### Bond dissociation enthalpy

| substituent | molecule | product | bond dissociation enthalpy (kJ/mol) |
| --- | --- | --- | --- |
| hydroxymethyl | C=CCOC(=O)c1cccc(CO)c1 | C=CCOC(=O)c1c[c]cc(CO)c1 + [H] | 472.0 |
| methoxycarbonyl | C=CCOC(=O)c1cccc(C(=O)OC)c1 | C=CCOC(=O)c1c[c]cc(C(=O)OC)c1 + [H] | 474.1 |
| chloro | C=CCOC(=O)c1cccc(Cl)c1 | C=CCOC(=O)c1c[c]cc(Cl)c1 + [H] | 473.6 |
| carbamoyl | C=CCOC(=O)c1cccc(C(N)=O)c1 | C=CCOC(=O)c1c[c]cc(C(N)=O)c1 + [H] | 473.3 |
| acetoxy | C=CCOC(=O)c1cccc(OC(C)=O)c1 | C=CCOC(=O)c1c[c]cc(OC(C)=O)c1 + [H] | 473.4 |
| amino | C=CCOC(=O)c1cccc(N)c1 | C=CCOC(=O)c1c[c]cc(N)c1 + [H] | 471.6 |
| carboxy | C=CCOC(=O)c1cccc(C(=O)O)c1 | C=CCOC(=O)c1c[c]cc(C(=O)O)c1 + [H] | 474.4 |
| methoxy | C=CCOC(=O)c1cccc(OC)c1 | C=CCOC(=O)c1c[c]cc(OC)c1 + [H] | 472.2 |

### Deprotonation enthalpy

| substituent | molecule | product | deprotonation enthalpy (kJ/mol) |
| --- | --- | --- | --- |
| methylsulfonyl | CS(=O)(=O)COC(=O)CC=O | CS(=O)(=O)[CH-]OC(=O)CC=O | 1496.6 |
| carboxy | O=CCC(=O)OCC(=O)O | O=CCC(=O)O[CH-]C(=O)O | 1494.1 |
| acetyl | CC(=O)COC(=O)CC=O | CC(=O)[CH-]OC(=O)CC=O | 1482.2 |
| carbamoyl | NC(=O)COC(=O)CC=O | NC(=O)[CH-]OC(=O)CC=O | 1531.8 |
| nitro | O=CCC(=O)OC[N+](=O)[O-] | O=CCC(=O)O[CH-][N+](=O)[O-] | 1433.3 |
| methoxycarbonyl | COC(=O)COC(=O)CC=O | COC(=O)[CH-]OC(=O)CC=O | 1491.6 |
| formyl | O=CCOC(=O)CC=O | O=C[CH-]OC(=O)CC=O | 1469.0 |
| cyano | N#CCOC(=O)CC=O | N#C[CH-]OC(=O)CC=O | 1490.3 |